**Reaction energies (calculated, gas phase, 298.15 K, machine-learned potential, ±0.6 kcal/mol)**

{"reaction": "O=C(CO)C(O)Cl + CN (methylamine) → CN=C(CO)C(O)Cl + O (water)", "type": "imine formation with methylamine", "heat_of_reaction_kcal_per_mol": -0.9, "delta_g_kcal_per_mol": 0.2, "log10_k": -0.2}
{"reaction": "O=C(CO)C(O)Cl + NO (hydroxylamine) → OCC(=NO)C(O)Cl + O (water)", "type": "oxime formation", "heat_of_reaction_kcal_per_mol": -9.3, "delta_g_kcal_per_mol": -7.1, "log10_k": 5.2}
{"reaction": "O=C(CO)C(O)Cl + C (methane) → CC(=O)C(O)Cl + CO (methanol)", "type": "exchange of groups with methane", "heat_of_reaction_kcal_per_mol": 4.3, "delta_g_kcal_per_mol": 1.8, "log10_k": -1.4}
{"reaction": "O=C(CO)C(O)Cl → O=C(Cl)C(=O)CO + [H][H] (hydrogen)", "type": "loss of hydrogen from the alcohol", "heat_of_reaction_kcal_per_mol": 18.1, "delta_g_kcal_per_mol": 9.2, "log10_k": -6.7}
{"reaction": "CC(CO)CCC(N)=O → C=C(C)CCC(N)=O + O (water)", "type": "loss of water", "heat_of_reaction_kcal_per_mol": 9.3, "delta_g_kcal_per_mol": -3.5, "log10_k": 2.5}
{"reaction": "CC(CO)CCC(N)=O → CC(C=O)CCC(N)=O + [H][H] (hydrogen)", "type": "loss of hydrogen from the alcohol", "heat_of_reaction_kcal_per_mol": 17.9, "delta_g_kcal_per_mol": 8.8, "log10_k": -6.5}
{"reaction": "CC(CO)CCC(N)=O + O (water) → CC(CO)CCC(=O)O + N (ammonia)", "type": "hydrolysis of the C(=O)-N bond", "heat_of_reaction_kcal_per_mol": 1.6, "delta_g_kcal_per_mol": 1.9, "log10_k": -1.4}
{"reaction": "CC(CO)CCC(N)=O + ClCl (chlorine) → CC(CO)C(Cl)CC(N)=O + Cl (hydrogen chloride)", "type": "chlorination of a saturated carbon", "heat_of_reaction_kcal_per_mol": -27.9, "delta_g_kcal_per_mol": -27.4, "log10_k": 20.1}